## Computed vibrations (isolated molecules, harmonic)

### O=C(O)C1=CCC[C@@H]1Oc1ccccc1, C12H12O3

Harmonic vibrations (cm^-1): 33, 58, 59, 94, 108, 156, 190, 238, 261, 327, 376, 420, 447, 502, 518, 531, 586, 621, 626, 682, 703, 712, 763, 768, 810, 832, 841, 890, 899, 913, 951, 968, 978, 996, 1010, 1018, 1045, 1055, 1083, 1100, 1112, 1170, 1190, 1193, 1202, 1253, 1272, 1287, 1312, 1327, 1340, 1359, 1361, 1384, 1436, 1477, 1491, 1495, 1532, 1635, 1651, 1680, 1799, 3047, 3060, 3079, 3095, 3129, 3183, 3190, 3204, 3211, 3216, 3217, 3778
Zero-point energy: 571.4 kJ/mol
Entropy at 298.15 K (vibrations below 60 cm^-1 counted as 60): 475.3 J/(mol K)
Rotational constants (GHz): 1.194, 0.347, 0.302

### FC(F)[C@@H]1CNC[C@@H]1Cc1ccsn1, C9H12F2N2S

Harmonic vibrations (cm^-1): 21, 41, 61, 97, 108, 172, 228, 238, 262, 296, 314, 373, 461, 482, 563, 596, 619, 626, 648, 699, 707, 755, 804, 849, 854, 874, 899, 930, 940, 968, 996, 1001, 1046, 1072, 1087, 1097, 1114, 1138, 1161, 1180, 1201, 1219, 1233, 1252, 1271, 1301, 1320, 1357, 1364, 1388, 1395, 1403, 1416, 1432, 1446, 1450, 1489, 1516, 1532, 1551, 2956, 3010, 3029, 3068, 3081, 3091, 3100, 3111, 3116, 3224, 3250, 3547
Zero-point energy: 547.3 kJ/mol
Entropy at 298.15 K (vibrations below 60 cm^-1 counted as 60): 472.0 J/(mol K)
Rotational constants (GHz): 1.063, 0.376, 0.340

### C(=Cc1ccco1)=CC1CCC1, C11H12O

Harmonic vibrations (cm^-1): 33, 38, 47, 111, 130, 180, 268, 316, 364, 370, 488, 577, 607, 655, 670, 738, 744, 758, 769, 799, 815, 878, 894, 899, 912, 938, 950, 959, 970, 1024, 1034, 1067, 1107, 1122, 1154, 1166, 1202, 1218, 1245, 1256, 1260, 1264, 1274, 1283, 1317, 1367, 1404, 1476, 1483, 1491, 1517, 1533, 1622, 2013, 3045, 3059, 3064, 3070, 3118, 3123, 3124, 3136, 3165, 3257, 3268, 3293
Zero-point energy: 523.4 kJ/mol
Entropy at 298.15 K (vibrations below 60 cm^-1 counted as 60): 439.0 J/(mol K)
Rotational constants (GHz): 2.184, 0.424, 0.395

### CCc1ncc(C(N)=O)cn1, C7H9N3O

Harmonic vibrations (cm^-1): 24, 53, 67, 177, 190, 236, 296, 341, 365, 382, 402, 496, 516, 556, 614, 655, 714, 762, 802, 825, 842, 970, 996, 1008, 1054, 1072, 1092, 1100, 1168, 1212, 1264, 1293, 1326, 1372, 1384, 1408, 1419, 1479, 1493, 1507, 1521, 1593, 1631, 1641, 1762, 3044, 3074, 3117, 3128, 3139, 3160, 3197, 3602, 3734
Zero-point energy: 420.3 kJ/mol
Entropy at 298.15 K (vibrations below 60 cm^-1 counted as 60): 422.6 J/(mol K)
Rotational constants (GHz): 3.298, 0.589, 0.527

### CCc1ncc([C@@](C)(F)CCN(C)C)nc1N, C12H21FN4

Harmonic vibrations (cm^-1): 25, 50, 60, 68, 88, 104, 144, 150, 210, 216, 228, 230, 243, 255, 263, 297, 319, 330, 351, 358, 386, 404, 415, 442, 447, 490, 529, 547, 575, 586, 604, 668, 696, 760, 766, 806, 831, 858, 907, 914, 958, 990, 1002, 1014, 1031, 1069, 1078, 1087, 1098, 1106, 1117, 1131, 1165, 1181, 1186, 1215, 1236, 1252, 1265, 1300, 1308, 1312, 1326, 1358, 1376, 1389, 1411, 1417, 1422, 1442, 1446, 1470, 1478, 1485, 1489, 1492, 1495, 1498, 1498, 1505, 1507, 1509, 1516, 1519, 1596, 1628, 1649, 2929, 2932, 2939, 2998, 3039, 3050, 3053, 3056, 3073, 3077, 3082, 3104, 3122, 3128, 3129, 3139, 3140, 3153, 3215, 3570, 3686
Zero-point energy: 862.8 kJ/mol
Entropy at 298.15 K (vibrations below 60 cm^-1 counted as 60): 568.1 J/(mol K)
Rotational constants (GHz): 0.616, 0.356, 0.308

### CCO[C@@H](CCN1CNCC[C@@H]1C(=O)OC)c1cccnc1, C16H25N3O3

Harmonic vibrations (cm^-1): 11, 15, 26, 35, 48, 52, 72, 80, 100, 115, 147, 160, 180, 195, 210, 219, 235, 258, 282, 304, 324, 333, 343, 350, 384, 405, 447, 473, 504, 525, 552, 603, 623, 630, 664, 678, 729, 763, 770, 801, 817, 820, 826, 857, 883, 896, 901, 954, 956, 969, 982, 994, 1004, 1008, 1024, 1043, 1058, 1068, 1082, 1087, 1099, 1123, 1130, 1135, 1154, 1155, 1178, 1184, 1186, 1190, 1212, 1219, 1220, 1238, 1245, 1259, 1272, 1286, 1300, 1308, 1336, 1340, 1352, 1358, 1370, 1371, 1380, 1390, 1401, 1406, 1408, 1424, 1439, 1462, 1473, 1479, 1481, 1488, 1492, 1496, 1497, 1499, 1508, 1509, 1511, 1513, 1534, 1624, 1640, 1799, 2963, 2990, 3003, 3011, 3019, 3032, 3040, 3042, 3044, 3049, 3065, 3095, 3098, 3105, 3113, 3117, 3129, 3133, 3147, 3170, 3174, 3176, 3180, 3206, 3527
Zero-point energy: 1068.1 kJ/mol
Entropy at 298.15 K (vibrations below 60 cm^-1 counted as 60): 654.8 J/(mol K)
Rotational constants (GHz): 0.401, 0.141, 0.120